Computed reaction enthalpies from bond strengths (isolated molecules, 298.15 K, bond dissociation enthalpies in kJ/mol, from a machine-learned potential, ±2 kJ/mol)

CC(C)(C)C1CC(S)C1 + C -> CC1CC(C(C)(C)C)C1 + S; broken C-S in CC(C)(C)C1CC(S)C1 320.8, C-H in C 438.0; formed C-C in CC1CC(C(C)(C)C)C1 379.1, S-H in S 380.5; ΔH 758.8 - 759.6 = -0.8 kJ/mol

O=C(O)CN1CC1O + CCl -> CN1CC1O + O=C(O)CCl; broken N-C in O=C(O)CN1CC1O 322.0, C-Cl in CCl 349.7; formed N-C in CN1CC1O 338.2, C-Cl in O=C(O)CCl 317.5; ΔH 671.7 - 655.7 = 16.0 kJ/mol